**Tautomeric equilibria, computed (isolated molecules, 298.15 K, machine-learned potential, ±2 kJ/mol)**

| tautomer A | tautomer B | ΔH (A to B) (kJ/mol) | ΔG (A to B) (kJ/mol) | B at equilibrium (%) |
| --- | --- | --- | --- | --- |
| CC(=O)C1CCC(=O)C(c2ccccc2)C1 | CC(=O)C1CCC(O)=C(c2ccccc2)C1 | 21 | 23 | <1 |
| CC(=O)C1CCC(=O)C(c2ccccc2)C1 | C=C(O)C1CCC(O)=C(c2ccccc2)C1 | 68 | 69 | <1 |
| CC(=O)C1CCC(=O)C(c2ccccc2)C1 | CC(O)=C1CC=C(O)C(c2ccccc2)C1 | 78 | 77 | <1 |
| CC(=O)C1CCC(=O)C(c2ccccc2)C1 | CC(O)=C1CCC(O)=C(c2ccccc2)C1 | 68 | 66 | <1 |
| CC(=O)C1CCC(=O)CC1 | C=C(O)C1CC=C(O)CC1 | 85 | 86 | <1 |
| CC(=O)C1CCC(=O)CC1 | CC(=O)C1CC=C(O)CC1 | 38 | 36 | <1 |
| CC(=O)C1CCC(=O)CC1 | CC(O)=C1CC=C(O)CC1 | 86 | 85 | <1 |
| CC(=O)C1CCC(=O)CC1 | C=C(O)C1CCC(=O)CC1 | 46 | 46 | <1 |
| CC(=O)C1CCCCC1=O | C=C(O)C1=C(O)CCCC1 | 62 | 66 | <1 |
| CC(=O)C1CCCCC1=O | CC(O)=C1CCCC=C1O | 61 | 62 | <1 |
| CC(=O)C1CCCCC1=O | CC(=O)C1=C(O)CCCC1 | -15 | -10 | 99 |
| CC(=O)C1CCCCC1=O | C=C(O)C1CCCC=C1O | 89 | 95 | <1 |
| CC(=O)NC1CC(Br)CCC1=O | C=C(O)NC1CC(Br)CC=C1O | 152 | 156 | <1 |
| CC(=O)NC1CC(Br)CCC1=O | C=C(O)NC1=C(O)CCC(Br)C1 | 134 | 135 | <1 |
| CC(=O)NC1CC(Br)CCC1=O | CC(O)=NC1CC(Br)CCC1=O | 59 | 62 | <1 |
| CC(=O)NC1CC(Br)CCC1=O | CC(O)=NC1=C(O)CCC(Br)C1 | 75 | 78 | <1 |
| CC(=O)NC1CC(C(=O)O)CCC1=O | CC(O)=NC1=C(O)CCC(=C(O)O)C1 | 190 | 188 | <1 |
| CC(=O)NC1CC(C(=O)O)CCC1=O | C=C(O)NC1=C(O)CCC(C(=O)O)C1 | 135 | 136 | <1 |
| CC(=O)NC1CC(C(=O)O)CCC1=O | C=C(O)NC1=C(O)CCC(=C(O)O)C1 | 242 | 241 | <1 |
| CC(=O)NC1CC(C(=O)O)CCC1=O | C=C(O)NC1CC(=C(O)O)CCC1=O | 208 | 209 | <1 |
| CC(=O)NC1CC(C(C)=O)CCC1=O | C=C(O)NC1=C(O)CCC(C(C)=O)C1 | 142 | 140 | <1 |
| CC(=O)NC1CC(C(C)=O)CCC1=O | CC(=O)NC1=C(O)CCC(=C(C)O)C1 | 83 | 82 | <1 |
| CC(=O)NC1CC(C(C)=O)CCC1=O | C=C(O)NC1CC(=C(C)O)CCC1=O | 160 | 160 | <1 |
| CC(=O)NC1CC(C(C)=O)CCC1=O | CC(=O)NC1CC(=C(C)O)CC=C1O | 85 | 85 | <1 |